Deprotonation enthalpies (computed, gas phase, 298.15 K, machine-learned potential, ±0.02 eV)

O=CC=COCCO

ion formed: atom; deprotonation enthalpy (eV)
- O=CC=COCC[O-]: O; 15.800

CN(C)CC=CCOS(C)(=O)=O

- [CH2-]S(=O)(=O)OCC=CCN(C)C: C; 15.724

NC(=O)C(NCOCCl)c1c[nH]c(CCO)n1

- NC(=O)C(NCOCCl)c1c[n-]c(CCO)n1: N; 14.297
- [NH-]C(=O)C(NCOCCl)c1c[nH]c(CCO)n1: N; 15.188
- NC(=O)[C-](NCOCCl)c1c[nH]c(CCO)n1: C; 15.665